## Bond strengths of C1=CC(C2CC2)CC1, computed (gas phase, 298.15 K, ±1.9 kJ/mol)

| bond | radicals formed | bond dissociation enthalpy (kJ/mol) |
| --- | --- | --- |
| C-H | [C]1=CCCC1C1CC1 + [H] (hydrogen atom) | 476.8 |
| C-H | [C]1=CC(C2CC2)CC1 + [H] (hydrogen atom) | 474.8 |
| C-H | [CH]1CC1C1C=CCC1 + [H] (hydrogen atom) | 455.2 |
| C-H | C1=CC([C]2CC2)CC1 + [H] (hydrogen atom) | 445.9 |
| C-H | [CH]1CC=CC1C1CC1 + [H] (hydrogen atom) | 406.6 |
| C-H | [CH]1C=CC(C2CC2)C1 + [H] (hydrogen atom) | 354.0 |
| C-C | [CH]1C=CCC1 + [CH]1CC1 | 347.1 |
| C-H | C1=C[C](C2CC2)CC1 + [H] (hydrogen atom) | 344.2 |